Proton affinities, calculated (isolated molecules, 298.15 K, ±2 kJ/mol)

CC#CCCC(Br)S(C)=O

ion formed	atom	proton affinity (kJ/mol)
CC#CCCC(Br)S(C)=[OH+]	O	885

CN(C)C1CCC(Cc2ccccc2)C1

ion formed	atom	proton affinity (kJ/mol)
C[NH+](C)C1CCC(Cc2ccccc2)C1	N	1004

CN(C)C1CC(Cc2ccccc2)OC1=O

ion formed	atom	proton affinity (kJ/mol)
C[NH+](C)C1CC(Cc2ccccc2)OC1=O	N	971
CN(C)C1CC(Cc2ccccc2)OC1=[OH+]	O	895
CN(C)C1CC(Cc2ccccc2)[OH+]C1=O	O	804

C=CC1CC(C(C)C)CO1

ion formed	atom	proton affinity (kJ/mol)
C=CC1CC(C(C)C)C[OH+]1	O	853